Conformers (computed, gas phase, atoms numbered as in the SMILES, hydrogens last, ±0.4 kJ/mol):

**CS[C@@]12CCS[C@@H]1O[C@H]1NCCC[C@@H]1CO2**

conformer: shape, ΔE (kJ/mol)
- 1: C1-S2-C3-C4 64°; O8 on C9 equatorial; C15 on C14 equatorial, 0.00
- 2: C1-S2-C3-C4 -150°; O8 on C9 equatorial; C15 on C14 equatorial, 7.85
- 3: C1-S2-C3-C4 -73°; O8 on C9 equatorial; C15 on C14 equatorial, 13.45
- 4: C1-S2-C3-C4 68°, 18.91
- 5: C1-S2-C3-C4 174°; O8 on C9 equatorial; C15 on C14 equatorial, 22.04

**CS[C@@]12CCS[C@@H]1O[C@H]1NCCC[C@H]1CO2**

- 1: C1-S2-C3-C4 68°; O8 on C9 axial; C15 on C14 equatorial, 0.00
- 2: C1-S2-C3-C4 64°; O8 on C9 axial; C15 on C14 equatorial, 9.38
- 3: C1-S2-C3-C4 175°; O8 on C9 axial; C15 on C14 equatorial, 9.79
- 4: C1-S2-C3-C4 -144°; O8 on C9 axial; C15 on C14 equatorial, 19.13
- 5: C1-S2-C3-C4 -68°; O8 on C9 axial; C15 on C14 equatorial, 22.54

**CS[C@@]12COCC[C@@H]1[C@@H]2N[C@@H]1CCOC1**

- 1: C1-S2-C3-C4 -70°; C8-C9-N10-C11 -174°; C9-N10-C11-C12 179°, 0.00
- 2: C1-S2-C3-C4 77°; C8-C9-N10-C11 86°; C9-N10-C11-C12 -174°; hydrogen bond N10-H···O5 2.14 Å, 2.68
- 3: C1-S2-C3-C4 -78°; C8-C9-N10-C11 -160°; C9-N10-C11-C12 -73°; hydrogen bond N10-H···O5 2.17 Å, 3.18
- 4: C1-S2-C3-C4 78°; C8-C9-N10-C11 -160°; C9-N10-C11-C12 -75°; hydrogen bond N10-H···O5 2.16 Å, 3.22
- 5: C1-S2-C3-C4 -77°; C8-C9-N10-C11 -173°; C9-N10-C11-C12 -175°; hydrogen bond N10-H···O5 2.19 Å, 3.23

**CS[C@@]12COCC[C@@H]1[C@@H]2N[C@H]1CCOC1**

- 1: C1-S2-C3-C4 75°; C8-C9-N10-C11 98°; C9-N10-C11-C12 -174°; hydrogen bond N10-H···O5 2.18 Å, 0.00
- 2: C1-S2-C3-C4 76°; C8-C9-N10-C11 85°; C9-N10-C11-C12 80°; hydrogen bond N10-H···O5 2.15 Å, 1.80
- 3: C1-S2-C3-C4 78°; C8-C9-N10-C11 -160°; C9-N10-C11-C12 171°; hydrogen bond N10-H···O5 2.15 Å, 3.13
- 4: C1-S2-C3-C4 -70°; C8-C9-N10-C11 103°; C9-N10-C11-C12 -176°, 5.23
- 5: C1-S2-C3-C4 73°; C8-C9-N10-C11 -161°; C9-N10-C11-C12 175°, 6.87

**CS[C@@]12COCC[C@@H]1[C@H]2N[C@H]1CCOC1**

- 1: C1-S2-C3-C4 71°; C8-C9-N10-C11 -87°; C9-N10-C11-C12 61°, 0.00
- 2: C1-S2-C3-C4 70°; C8-C9-N10-C11 -71°; C9-N10-C11-C12 179°, 0.97
- 3: C1-S2-C3-C4 71°; C8-C9-N10-C11 -81°; C9-N10-C11-C12 66°, 1.70
- 4: C1-S2-C3-C4 76°; C8-C9-N10-C11 -79°; C9-N10-C11-C12 176°, 6.72

**CS[C@@]12COCC[C@H]1CCN2**

- 1: C1-S2-C3-C4 72°; S2 on C3 axial; N11 on C3 equatorial; C9 on C8 equatorial, 0.00
- 2: C1-S2-C3-C4 73°, 12.48
- 3: C1-S2-C3-C4 71°, 13.36
- 4: C1-S2-C3-C4 174°, 19.09